**Bonds broken and formed, computed (gas phase, 298.15 K, bond dissociation enthalpies in kJ/mol, machine-learned potential, ±2 kJ/mol)**

CC(=O)NCC(N)=O + F (hydrogen fluoride) → NC(=O)CF + CC(N)=O (acetamide): ΔH 42 kJ/mol
  broken: C-N in CC(=O)NCC(N)=O 394, F-H in F (hydrogen fluoride) 570
  formed: C-F in NC(=O)CF 455, N-H in CC(N)=O (acetamide) 467

CC(C)(C)CC(N)=O + Cl (hydrogen chloride) → CCl (chloromethane) + CC(C)CC(N)=O: ΔH 37 kJ/mol
  broken: C-C in CC(C)(C)CC(N)=O 363, Cl-H in Cl (hydrogen chloride) 431
  formed: C-Cl in CCl (chloromethane) 350, C-H in CC(C)CC(N)=O 407

CS(=O)(=O)CC(N)=O + C (methane) → CNC(=O)CS(C)(=O)=O + [H][H] (hydrogen): ΔH 74 kJ/mol
  broken: N-H in CS(=O)(=O)CC(N)=O 480, C-H in C (methane) 438
  formed: N-C in CNC(=O)CS(C)(=O)=O 409, H-H in [H][H] (hydrogen) 435

NC(=O)CBr + N (ammonia) → NC(N)=O (urea) + CBr (bromomethane): ΔH -19 kJ/mol
  broken: C-C in NC(=O)CBr 359, N-H in N (ammonia) 449
  formed: C-N in NC(N)=O (urea) 406, C-H in CBr (bromomethane) 421

NC(=O)CC(F)F + S (hydrogen sulfide) → O=C(S)CC(F)F + N (ammonia): ΔH 38 kJ/mol
  broken: C-N in NC(=O)CC(F)F 421, S-H in S (hydrogen sulfide) 380
  formed: C-S in O=C(S)CC(F)F 314, N-H in N (ammonia) 449

NC(=O)CC1CO1 + CCl (chloromethane) → CCC(N)=O + ClC1CO1 (chlorooxirane): ΔH 9 kJ/mol
  broken: C-C in NC(=O)CC1CO1 394, C-Cl in CCl (chloromethane) 350
  formed: C-C in CCC(N)=O 362, C-Cl in ClC1CO1 (chlorooxirane) 373

NC(=O)Cc1ccc(N)cc1 + S (hydrogen sulfide) → NC(=O)CS + Nc1ccccc1 (aniline): ΔH 30 kJ/mol
  broken: C-C in NC(=O)Cc1ccc(N)cc1 424, S-H in S (hydrogen sulfide) 380
  formed: C-S in NC(=O)CS 299, C-H in Nc1ccccc1 (aniline) 475